Proton affinities (computed, gas phase, 298.15 K, ±0.6 kcal/mol):

CN(C)CC(=O)OC(=O)Cc1ccco1:

ion formed: atom; proton affinity (kcal/mol)
C[NH+](C)CC(=O)OC(=O)Cc1ccco1: N; 226.1
CN(C)CC(=O)OC(=[OH+])Cc1ccco1: O; 202.9

COC(=O)CC(=O)OC(=O)CC=O:

COC(=[OH+])CC(=O)OC(=O)CC=O: O; 207.6
COC(=O)CC(=[OH+])OC(=O)CC=O: O; 207.2
COC(=O)CC(=O)OC(=[OH+])CC=O: O; 202.2

COC(=O)CC(=O)OC(=O)CF:

COC(=[OH+])CC(=O)OC(=O)CF: O; 202.3
COC(=O)CC(=[OH+])OC(=O)CF: O; 201.8
COC(=O)CC(=O)OC(=[OH+])CF: O; 196.4

COC(=O)CC(=O)OC(=O)CSC:

COC(=O)CC(=[OH+])OC(=O)CSC: O; 208.8
COC(=[OH+])CC(=O)OC(=O)CSC: O; 208.3
COC(=O)CC(=O)OC(=O)C[SH+]C: S; 203.4
COC(=O)CC(=O)OC(=[OH+])CSC: O; 202.3

COCC(=O)OC(=O)CC(=O)OC:

COCC(=O)OC(=[OH+])CC(=O)OC: O; 206.6
COCC(=O)OC(=O)CC(=[OH+])OC: O; 206.4
COCC(=[OH+])OC(=O)CC(=O)OC: O; 203.4
COC(=O)CC(=O)OC(=O)C[OH+]C: O; 198.9

COCC(=O)OC(=O)CN:

COCC(=O)OC(=O)C[NH3+]: N; 213.2
COCC(=[OH+])OC(=O)CN: O; 202.0
COCC(=O)OC(=[OH+])CN: O; 195.6
C[OH+]CC(=O)OC(=O)CN: O; 195.0

COCCC(=O)OC(=O)CCC(C)=O:

COCCC(=[OH+])OC(=O)CCC(C)=O: O; 216.2
C[OH+]CCC(=O)OC(=O)CCC(C)=O: O; 214.9
COCCC(=O)OC(=[OH+])CCC(C)=O: O; 214.1
COCCC(=O)OC(=O)CCC(C)=[OH+]: O; 212.7

COCCC(=O)OC(=O)CF:

COCCC(=[OH+])OC(=O)CF: O; 204.2
C[OH+]CCC(=O)OC(=O)CF: O; 203.9
COCCC(=O)OC(=[OH+])CF: O; 196.9

COCCC(=O)OC(=O)CSC:

COCCC(=[OH+])OC(=O)CSC: O; 204.2
COCCC(=O)OC(=[OH+])CSC: O; 204.1
COCCC(=O)OC(=O)C[SH+]C: S; 200.9

COCCC(=O)OC(=O)Cc1ccccc1:

COCCC(=[OH+])OC(=O)Cc1ccccc1: O; 213.5
C[OH+]CCC(=O)OC(=O)Cc1ccccc1: O; 208.7
COCCC(=O)OC(=[OH+])Cc1ccccc1: O; 207.6

COc1ccc(CC(=O)OC(=O)CS)cc1:

COc1ccc(CC(=[OH+])OC(=O)CS)cc1: O; 202.7
COc1ccc(CC(=O)OC(=[OH+])CS)cc1: O; 201.7
COc1ccc(CC(=O)OC(=O)C[SH2+])cc1: S; 193.2
C[OH+]c1ccc(CC(=O)OC(=O)CS)cc1: O; 187.0

CP(C)CC(=O)OC(=O)CC1CCC1:

C[PH+](C)CC(=O)OC(=O)CC1CCC1: P; 226.0
CP(C)CC(=[OH+])OC(=O)CC1CCC1: O; 207.8
CP(C)CC(=O)OC(=[OH+])CC1CCC1: O; 207.1